**Computed enthalpies of isomers of C9H12N4O2 (gas phase, 298.15 K, ±0.7 kcal/mol)**

isomer: relative enthalpy (kcal/mol)
NC(=O)CNC(=O)[C@H](N)c1ccncc1: 0.0
CC(=O)NNC(=O)Nc1ccc(N)cc1: 12.4
CC(=O)N[C@]1(C(N)=O)[C@H]2CCN[C@]21C#N: 24.5
NCc1[nH]cnc1C#CCC(=O)NCO: 46.8
O=C(Oc1cnnnc1)[C@H]1CCCNC1: 69.3
O/N=C/[C@H]1C[C@@H](COc2cccnn2)N1: 111.5